Calculated weakest bonds (gas phase, 298.15 K, ±2 kJ/mol):

molecule	weakest bond	bond dissociation enthalpy (kJ/mol)
O=[N+]([O-])OCCOc1ccccc1	N-O	170.5
CC(C)N1CCN([N+](=O)[O-])CC1	N-N	204.9
COOC(=O)Cc1ccc(C#N)cc1	O-O	155.9
CS(=O)(=O)CNC(=O)CN[N+](=O)[O-]	N-N	204.9
Cc1ccc(COO)cc1	O-O	187.6